Geometry and vibrations, calculated (gas phase, Å, at the energy minimum)

**Nc1ccc2c(C(=O)O)c[nH]c2c1, C9H8N2O2**

21
C9H8N2O2
N -2.326 0.171 2.973
C -1.480 0.046 1.864
C -1.821 -0.862 0.837
C -1.060 -0.987 -0.307
C 0.078 -0.184 -0.450
C 1.087 -0.032 -1.464
C 1.168 -0.761 -2.717
O 0.394 -1.616 -3.080
O 2.228 -0.386 -3.475
C 1.959 0.933 -1.026
N 1.550 1.382 0.198
C 0.401 0.718 0.578
C -0.357 0.851 1.740
H -1.865 0.502 3.804
H -2.859 -0.660 3.169
H -2.709 -1.469 0.960
H -1.329 -1.689 -1.082
H 2.180 -0.931 -4.270
H 2.839 1.324 -1.503
H 2.015 2.089 0.735
H -0.092 1.558 2.515

Frequencies (harmonic, cm-1): 69, 93, 128, 186, 238, 256, 309, 335, 347, 433, 442, 449, 490, 552, 555, 615, 628, 640, 669, 697, 750, 779, 782, 826, 827, 840, 848, 962, 974, 1028, 1110, 1117, 1145, 1175, 1204, 1263, 1278, 1336, 1357, 1375, 1418, 1462, 1494, 1556, 1585, 1630, 1663, 1688, 1788, 3175, 3177, 3218, 3274, 3563, 3663, 3685, 3785
Zero-point energy: 101.4 kcal/mol
Entropy at 298.15 K (vibrations below 60 cm^-1 counted as 60): 422.9 J/(mol K)
Rotational constants (GHz): 1.967, 0.513, 0.407

**Nc1ccc2c(C=O)c[nH]c2c1, C9H8N2O**

20
C9H8N2O
N -0.892 -2.878 -1.850
C -0.614 -1.744 -1.079
C -1.324 -1.538 0.124
C -1.053 -0.470 0.956
C -0.040 0.426 0.593
C 0.512 1.617 1.184
C 0.140 2.270 2.422
O -0.738 1.885 3.169
C 1.503 2.058 0.339
N 1.592 1.217 -0.733
C 0.659 0.205 -0.605
C 0.394 -0.866 -1.456
H -0.664 -2.779 -2.825
H -1.829 -3.227 -1.734
H -2.099 -2.244 0.393
H -1.605 -0.322 1.872
H 0.722 3.179 2.663
H 2.148 2.915 0.429
H 2.239 1.316 -1.492
H 0.950 -1.020 -2.371

Frequencies (harmonic, cm-1): 94, 133, 143, 236, 255, 264, 314, 371, 433, 434, 459, 464, 500, 611, 624, 642, 666, 731, 762, 776, 815, 827, 833, 852, 962, 976, 1012, 1097, 1114, 1120, 1166, 1198, 1272, 1278, 1346, 1372, 1398, 1420, 1453, 1494, 1556, 1583, 1630, 1662, 1687, 1732, 2917, 3176, 3177, 3219, 3256, 3565, 3666, 3683
Zero-point energy: 97.8 kcal/mol
Entropy at 298.15 K (vibrations below 60 cm^-1 counted as 60): 402.5 J/(mol K)
Rotational constants (GHz): 1.990, 0.683, 0.509

**Nc1ccc2c(N)c[nH]c2c1, C8H9N3**

20
C8H9N3
N 0.854 1.250 -3.171
C 0.458 0.687 -1.947
C 0.162 -0.692 -1.893
C -0.167 -1.310 -0.703
C -0.198 -0.552 0.473
C -0.474 -0.856 1.848
N -0.874 -2.121 2.316
C -0.357 0.310 2.547
N -0.033 1.338 1.665
C 0.090 0.826 0.404
C 0.420 1.460 -0.796
H 0.463 0.782 -3.971
H 0.694 2.242 -3.229
H 0.200 -1.268 -2.809
H -0.404 -2.365 -0.689
H -0.856 -2.179 3.322
H -0.294 -2.857 1.940
H -0.494 0.506 3.596
H 0.165 2.282 1.931
H 0.646 2.518 -0.833

Frequencies (harmonic, cm-1): 111, 161, 196, 205, 222, 246, 280, 351, 401, 438, 479, 495, 598, 602, 620, 668, 696, 716, 753, 778, 792, 810, 826, 837, 947, 964, 1074, 1093, 1118, 1139, 1182, 1206, 1266, 1308, 1347, 1384, 1396, 1468, 1501, 1554, 1618, 1639, 1661, 1668, 1685, 3172, 3172, 3190, 3259, 3529, 3558, 3625, 3659, 3706
Zero-point energy: 102.0 kcal/mol
Entropy at 298.15 K (vibrations below 60 cm^-1 counted as 60): 395.9 J/(mol K)
Rotational constants (GHz): 2.639, 0.820, 0.627

**O=C(O)c1c[nH]c2cc(-c3ccccc3)ccc12, C15H11NO2**

29
C15H11NO2
O -0.741 3.092 -3.766
C 0.442 2.872 -3.652
O 1.360 3.430 -4.479
C 1.042 2.007 -2.651
C 2.383 1.750 -2.493
N 2.557 0.894 -1.447
C 1.328 0.572 -0.902
C 1.022 -0.255 0.174
C -0.316 -0.396 0.522
C -0.700 -1.260 1.660
C -1.713 -0.871 2.541
C -2.069 -1.678 3.616
C -1.418 -2.888 3.828
C -0.410 -3.287 2.957
C -0.056 -2.480 1.883
C -1.308 0.290 -0.213
C -0.999 1.110 -1.281
C 0.347 1.261 -1.638
H 0.855 3.977 -5.093
H 3.217 2.125 -3.059
H 3.442 0.552 -1.125
H 1.796 -0.754 0.742
H -2.209 0.079 2.395
H -2.849 -1.356 4.291
H -1.695 -3.515 4.664
H 0.094 -4.231 3.107
H 0.711 -2.809 1.194
H -2.345 0.146 0.061
H -1.768 1.622 -1.840

Frequencies (harmonic, cm-1): 43, 53, 76, 78, 128, 141, 216, 245, 257, 301, 363, 395, 413, 424, 451, 460, 510, 532, 559, 607, 624, 631, 643, 653, 692, 710, 757, 764, 771, 791, 809, 847, 860, 862, 874, 921, 935, 986, 990, 1005, 1016, 1028, 1036, 1058, 1101, 1119, 1145, 1172, 1181, 1201, 1220, 1268, 1280, 1300, 1333, 1340, 1354, 1372, 1406, 1454, 1479, 1487, 1523, 1553, 1582, 1610, 1630, 1652, 1677, 1790, 3176, 3180, 3184, 3188, 3191, 3198, 3208, 3219, 3272, 3683, 3782
Zero-point energy: 141.6 kcal/mol
Entropy at 298.15 K (vibrations below 60 cm^-1 counted as 60): 494.0 J/(mol K)
Rotational constants (GHz): 1.459, 0.185, 0.167